Bonds broken and formed, calculated (gas phase, 298.15 K, bond dissociation enthalpies in kJ/mol, machine-learned potential, ±1.9 kJ/mol)

O=CCCCCCO + [H][H] (hydrogen) → CCCCCC=O + O (water): ΔH -91.1 kJ/mol
  broken: C-O in O=CCCCCCO 394.5, H-H in [H][H] (hydrogen) 435.4
  formed: C-H in CCCCCC=O 424.6, O-H in O (water) 496.4